Reaction enthalpies from bond strengths (calculated, gas phase, 298.15 K, bond dissociation enthalpies in kcal/mol, ±0.5 kcal/mol):

C#CCC(=O)CC=O + [H][H] (hydrogen) → C#C (acetylene) + CC(=O)CC=O: ΔH -6.7 kcal/mol
  broken: C-C in C#CCC(=O)CC=O 118.3, H-H in [H][H] (hydrogen) 104.1
  formed: C-H in C#C (acetylene) 133.2, C-H in CC(=O)CC=O 95.9

CC(=O)COC(=O)c1cccc(N)c1 + N (ammonia) → Nc1cccc(N)c1 + CC(=O)COC=O: ΔH 12.1 kcal/mol
  broken: C-C in CC(=O)COC(=O)c1cccc(N)c1 109.2, N-H in N (ammonia) 107.2
  formed: C-N in Nc1cccc(N)c1 104.0, C-H in CC(=O)COC=O 100.3